Electron affinities of radicals, computed (gas phase, 298.15 K, from a machine-learned potential, ±0.5 kcal/mol)

{"radical": "[CH2]S(=O)(=O)c1c[nH]cn1", "anion": "[CH2-]S(=O)(=O)c1c[nH]cn1", "electron_affinity_kcal_per_mol": 49.4}
{"radical": "[CH2]S(=O)(=O)c1c[nH]c(S)n1", "anion": "[CH2-]S(=O)(=O)c1c[nH]c(S)n1", "electron_affinity_kcal_per_mol": 52.5}
{"radical": "[CH2]S(=O)(=O)c1nc(-c2ccccc2)c[nH]1", "anion": "[CH2-]S(=O)(=O)c1nc(-c2ccccc2)c[nH]1", "electron_affinity_kcal_per_mol": 61.9}
{"radical": "[CH2]S(=O)(=O)c1c[nH]c([N+](=O)[O-])n1", "anion": "[CH2-]S(=O)(=O)c1c[nH]c([N+](=O)[O-])n1", "electron_affinity_kcal_per_mol": 62.0}
{"radical": "CS(=O)(=O)c1c[nH]c([S])n1", "anion": "CS(=O)(=O)c1c[nH]c([S-])n1", "electron_affinity_kcal_per_mol": 70.6}
{"radical": "CS(=O)(=O)C1=C[N]C(S)=N1", "anion": "CS(=O)(=O)c1c[n-]c(S)n1", "electron_affinity_kcal_per_mol": 79.8}
{"radical": "CS(=O)(=O)C1=NC(c2ccccc2)=C[N]1", "anion": "CS(=O)(=O)c1nc(-c2ccccc2)c[n-]1", "electron_affinity_kcal_per_mol": 80.1}
{"radical": "CS(=O)(=O)C1=C[N]C([N+](=O)[O-])=N1", "anion": "CS(=O)(=O)c1c[n-]c([N+](=O)[O-])n1", "electron_affinity_kcal_per_mol": 104.6}